A distorted molecule: calculated positions (Å) and forces (eV/Å, ±0.009); atoms in the order of the SMILES, hydrogens last

**C=C[C@H](CC#N)N/C=C/c1ccccc1**

Energy above the relaxed shape: 5.27 eV

atom x y z Fx Fy Fz
C1 -1.32 -0.53 -2.92 -6.22 -7.25 4.32
C2 -1.23 -1.69 -2.00 11.13 11.16 -7.26
C3 0.18 -1.95 -1.50 -1.75 -1.91 0.38
C4 0.66 -3.33 -2.14 2.97 2.26 3.36
C5 -0.17 -4.34 -1.56 4.52 5.25 -4.06
N6 -0.74 -5.17 -1.15 -4.89 -6.56 3.60
N7 0.21 -2.06 -0.02 4.00 7.36 -2.66
C8 0.19 -0.86 0.78 0.59 -0.20 -4.49
C9 0.29 0.39 0.25 -0.25 -2.86 2.19
C10 0.27 1.49 1.08 0.12 6.79 2.65
C11 -0.08 2.82 0.55 -0.41 -0.10 3.44
C12 -0.26 4.01 1.36 2.90 -5.42 3.55
C13 0.16 3.85 2.77 0.64 -0.26 -2.60
C14 0.78 2.68 3.32 -3.13 3.13 -1.33
C15 0.66 1.63 2.46 3.05 -6.10 1.13
H16 -0.66 0.16 -3.11 4.40 3.29 -1.03
H17 -2.36 -0.25 -3.23 0.97 -0.38 0.05
H18 -1.97 -2.10 -1.71 -9.53 -5.83 3.62
H19 0.86 -1.17 -1.83 0.11 0.12 0.15
H20 0.83 -3.30 -3.19 -0.67 -0.14 -0.82
H21 1.72 -3.43 -1.67 -1.71 -0.27 -0.80
H22 -0.20 -2.72 0.42 -3.48 -5.98 2.91
H23 0.26 -0.92 1.81 -0.20 -0.82 2.11
H24 0.24 0.60 -0.74 -0.19 0.25 -2.85
H25 -0.50 2.87 -0.37 -0.63 -0.01 -2.94
H26 -0.45 4.98 1.07 -0.82 1.80 -1.20
H27 0.25 4.76 3.28 -0.22 1.31 1.14
H28 1.00 2.72 4.39 0.36 -0.66 -0.88
H29 1.21 0.64 2.99 -1.66 2.08 -1.66